# Conformers, calculated (gas phase, atoms numbered as in the SMILES, hydrogens last, from a machine-learned potential, ±0.1 kcal/mol)

## CO[C@]1(C)C[C@H](C(N)=O)[C@H](C#N)Cc2nn[nH]c21

| conformer | shape | relative energy (kcal/mol) |
| --- | --- | --- |
| 1 | C1-O2-C3-C4 172°; C5-C6-C7-N8 -60°; C6-C7-N8-H28 -9° | 0.00 |
| 2 | C1-O2-C3-C4 -77°; C5-C6-C7-N8 -27°; C6-C7-N8-H28 -21°; hydrogen bond N8-H···O2 1.91 Å | 1.82 |
| 3 | C1-O2-C3-C4 172°; C5-C6-C7-N8 156°; C6-C7-N8-H28 -178° | 2.18 |
| 4 | C1-O2-C3-C4 58°; C5-C6-C7-N8 61°; C6-C7-N8-H28 13° | 3.38 |
| 5 | C1-O2-C3-C4 67°; C5-C6-C7-N8 165°; C6-C7-N8-H28 -177° | 3.43 |

## CO[C@]1(C)C[C@H](C(N)=O)[C@@H](C#N)Cc2nn[nH]c21

| conformer | shape | relative energy (kcal/mol) |
| --- | --- | --- |
| 1 | C1-O2-C3-C4 170°; C5-C6-C7-N8 123°; C6-C7-N8-H28 20° | 0.00 |
| 2 | C1-O2-C3-C4 176°; C5-C6-C7-N8 120°; C6-C7-N8-H28 179° | 0.54 |
| 3 | C1-O2-C3-C4 -176°; C5-C6-C7-N8 153°; C6-C7-N8-H28 170° | 1.17 |
| 4 | C1-O2-C3-C4 50°; C5-C6-C7-N8 -95°; C6-C7-N8-H28 -26° | 2.10 |
| 5 | C1-O2-C3-C4 -39°; C5-C6-C7-N8 119°; C6-C7-N8-H28 170° | 2.74 |

## CO[C@]1(C)CC(Cl)(Cl)[C@H]1S(N)(=O)=O

| conformer | shape | relative energy (kcal/mol) |
| --- | --- | --- |
| 1 | C1-O2-C3-C4 -60°; C6-C9-S10-N11 -51°; C9-S10-N11-H23 106° | 0.00 |
| 2 | C1-O2-C3-C4 -59°; C6-C9-S10-N11 66°; C9-S10-N11-H23 -101° | 1.40 |
| 3 | C1-O2-C3-C4 60°; C6-C9-S10-N11 -54°; C9-S10-N11-H23 -118° | 1.97 |
| 4 | C1-O2-C3-C4 -168°; C6-C9-S10-N11 -54°; C9-S10-N11-H23 111° | 2.57 |

## CO[C@]1(C)CC(Cl)(Cl)[C@@H]1S(N)(=O)=O

| conformer | shape | relative energy (kcal/mol) |
| --- | --- | --- |
| 1 | C1-O2-C3-C4 -37°; C6-C9-S10-N11 -54°; C9-S10-N11-H23 74°; hydrogen bond N11-H···O2 2.18 Å | 0.00 |
| 2 | C1-O2-C3-C4 -37°; C6-C9-S10-N11 -51°; C9-S10-N11-H23 135° | 1.57 |
| 3 | C1-O2-C3-C4 75°; C6-C9-S10-N11 -164°; C9-S10-N11-H23 -74°; hydrogen bond N11-H···O2 2.10 Å | 2.21 |
| 4 | C1-O2-C3-C4 -43°; C6-C9-S10-N11 72°; C9-S10-N11-H23 -104° | 2.34 |
| 5 | C1-O2-C3-C4 66°; C6-C9-S10-N11 -55°; C9-S10-N11-H23 135° | 3.02 |

## CO[C@]1(C)C[C@H](/N=C(/c2nnn[nH]2)C(F)(F)F)C[C@H](SC)C1

| conformer | shape | relative energy (kcal/mol) |
| --- | --- | --- |
| 1 | C1-O2-C3-C4 -60°; C5-C6-N7-C8 133°; N7-C8-C9-N10 180°; N7-C8-C14-F15 176°; C18-C19-S20-C21 69°; O2 on C3 equatorial; C4 on C3 axial; N7 on C6 equatorial; S20 on C19 equatorial | 0.00 |
| 2 | C1-O2-C3-C4 59°; C5-C6-N7-C8 128°; N7-C8-C9-N10 177°; N7-C8-C14-F15 176°; C18-C19-S20-C21 172°; O2 on C3 equatorial; C4 on C3 axial; N7 on C6 equatorial; S20 on C19 equatorial | 0.34 |
| 3 | C1-O2-C3-C4 -60°; C5-C6-N7-C8 154°; N7-C8-C9-N10 178°; N7-C8-C14-F15 4°; C18-C19-S20-C21 67°; O2 on C3 equatorial; C4 on C3 axial; N7 on C6 equatorial; S20 on C19 equatorial | 0.70 |
| 4 | C1-O2-C3-C4 56°; C5-C6-N7-C8 87°; N7-C8-C9-N10 -179°; N7-C8-C14-F15 -122°; C18-C19-S20-C21 68°; O2 on C3 equatorial; C4 on C3 axial; N7 on C6 equatorial; S20 on C19 equatorial | 0.86 |
| 5 | C1-O2-C3-C4 172°; C5-C6-N7-C8 152°; N7-C8-C9-N10 177°; N7-C8-C14-F15 7°; C18-C19-S20-C21 71°; O2 on C3 equatorial; C4 on C3 axial; N7 on C6 equatorial; S20 on C19 equatorial | 1.43 |

## CO[C@]1(C)C[C@H](/N=C(/c2nnn[nH]2)C(F)(F)F)C[C@@H](SC)C1

| conformer | shape | relative energy (kcal/mol) |
| --- | --- | --- |
| 1 | C1-O2-C3-C4 53°; C5-C6-N7-C8 79°; N7-C8-C9-N10 -173°; N7-C8-C14-F15 -119°; C18-C19-S20-C21 -70°; O2 on C3 axial; C4 on C3 equatorial; N7 on C6 axial; S20 on C19 equatorial | 0.00 |
| 2 | C1-O2-C3-C4 -64°; C5-C6-N7-C8 74°; N7-C8-C9-N10 178°; N7-C8-C14-F15 129°; C18-C19-S20-C21 -170°; O2 on C3 axial; C4 on C3 equatorial; N7 on C6 axial; S20 on C19 equatorial | 0.70 |
| 3 | C1-O2-C3-C4 -66°; C5-C6-N7-C8 163°; N7-C8-C9-N10 -178°; N7-C8-C14-F15 -129°; C18-C19-S20-C21 -71°; O2 on C3 axial; C4 on C3 equatorial; N7 on C6 axial; S20 on C19 equatorial | 1.20 |
| 4 | C1-O2-C3-C4 -56°; C5-C6-N7-C8 110°; N7-C8-C9-N10 -171°; N7-C8-C14-F15 -53°; C18-C19-S20-C21 -74°; O2 on C3 equatorial; C4 on C3 axial; N7 on C6 equatorial; S20 on C19 axial | 1.83 |
| 5 | C1-O2-C3-C4 -60°; C5-C6-N7-C8 154°; N7-C8-C9-N10 -179°; N7-C8-C14-F15 -119°; C18-C19-S20-C21 64°; O2 on C3 axial; C4 on C3 equatorial; N7 on C6 axial; S20 on C19 equatorial | 2.17 |